## Computed geometry (gas phase, Å, at the energy minimum)

### C=C[C@H]1C[C@@H](O)CCC1=O, C8H12O2

Rotational constants (GHz): 1.979, 1.007, 0.724

22
C=C[C@H]1C[C@@H](O)CCC1=O
C 2.224 0.855 -2.346
C 1.775 0.928 -1.096
C 0.447 0.400 -0.658
C 0.588 -0.844 0.238
C -0.765 -1.367 0.697
O -0.628 -2.476 1.572
C -1.527 -0.300 1.457
C -1.707 0.955 0.600
C -0.370 1.444 0.094
O 0.037 2.565 0.301
H 3.199 1.233 -2.616
H 1.623 0.422 -3.136
H 2.386 1.382 -0.325
H -0.139 0.116 -1.540
H 1.126 -1.617 -0.315
H 1.184 -0.599 1.120
H -1.351 -1.659 -0.185
H -0.129 -3.161 1.121
H -0.965 -0.058 2.361
H -2.493 -0.693 1.769
H -2.185 1.758 1.154
H -2.330 0.716 -0.268

### COB(O)c1ccccc1N(CN)CP(C)C, C11H20BN2O2P

Rotational constants (GHz): 0.575, 0.266, 0.234

37
COB(O)c1ccccc1N(CN)CP(C)C
C -0.881 2.693 3.949
O -0.423 2.704 2.605
B -0.926 1.779 1.738
O -1.846 0.891 2.178
C -0.437 1.906 0.240
C -0.282 3.186 -0.309
C 0.083 3.369 -1.637
C 0.314 2.263 -2.447
C 0.189 0.982 -1.922
C -0.177 0.803 -0.586
N -0.279 -0.512 -0.010
C -1.400 -1.281 -0.499
N -2.639 -0.592 -0.145
C 0.965 -1.258 0.076
P 1.626 -2.161 -1.431
C 3.255 -2.573 -0.688
C 0.819 -3.801 -1.217
H -1.961 2.824 3.993
H -0.392 3.514 4.466
H -0.629 1.753 4.437
H -2.154 0.294 1.469
H -0.450 4.046 0.326
H 0.192 4.368 -2.037
H 0.603 2.395 -3.480
H 0.398 0.120 -2.541
H -1.388 -2.244 0.014
H -1.329 -1.473 -1.583
H -2.803 0.176 -0.786
H -3.426 -1.220 -0.230
H 0.871 -1.994 0.884
H 1.746 -0.554 0.369
H 3.146 -2.982 0.318
H 3.765 -3.307 -1.312
H 3.875 -1.679 -0.642
H 0.853 -4.138 -0.178
H 1.339 -4.530 -1.838
H -0.218 -3.765 -1.547